Bonds broken and formed, computed (gas phase, 298.15 K, bond dissociation enthalpies in kcal/mol, ±0.5 kcal/mol)

CC(=O)OCOCN + C -> CN + COCOC(C)=O
Broken: N-C in CC(=O)OCOCN 88.8, C-H in C 104.7
Formed: N-C in CN 84.2, C-H in COCOC(C)=O 97.0
ΔH = 193.5 - 181.2 = 12.3 kcal/mol

CC(C)(C)COCCO + Cl -> CC(C)(C)COCC(O)Cl + [H][H]
Broken: C-H in CC(C)(C)COCCO 94.9, Cl-H in Cl 103.0
Formed: C-Cl in CC(C)(C)COCC(O)Cl 82.7, H-H in [H][H] 104.1
ΔH = 197.9 - 186.8 = 11.1 kcal/mol

CC(C)(C)COCN + CCl -> CC(N)OCC(C)(C)C + Cl
Broken: C-H in CC(C)(C)COCN 94.8, C-Cl in CCl 83.6
Formed: C-C in CC(N)OCC(C)(C)C 87.3, H-Cl in Cl 103.0
ΔH = 178.4 - 190.3 = -11.9 kcal/mol